Bonds broken and formed, computed (gas phase, 298.15 K, bond dissociation enthalpies in kcal/mol, ±0.5 kcal/mol):

O=C(Cl)CO + chloromethane (CCl) → CC(O)C(=O)Cl + hydrogen chloride (Cl): ΔH -10.9 kcal/mol
  broken: C-H in O=C(Cl)CO 82.3, C-Cl in chloromethane (CCl) 83.6
  formed: C-C in CC(O)C(=O)Cl 73.8, H-Cl in hydrogen chloride (Cl) 103.0

O=C(Cl)Cc1ccc(F)cc1 + ammonia (N) → NC(=O)Cl + Cc1ccc(F)cc1: ΔH -6.8 kcal/mol
  broken: C-C in O=C(Cl)Cc1ccc(F)cc1 73.8, N-H in ammonia (N) 107.2
  formed: C-N in NC(=O)Cl 98.2, C-H in Cc1ccc(F)cc1 89.6

O=C(Cl)Cc1ccccc1 + chlorine (ClCl) → chlorobenzene (Clc1ccccc1) + O=C(Cl)CCl: ΔH -16.7 kcal/mol
  broken: C-C in O=C(Cl)Cc1ccccc1 97.7, Cl-Cl in chlorine (ClCl) 57.8
  formed: C-Cl in chlorobenzene (Clc1ccccc1) 96.9, C-Cl in O=C(Cl)CCl 75.3

O=C(F)CCCO + hydrogen fluoride (F) → OCCCF + O=CF: ΔH 19.3 kcal/mol
  broken: C-C in O=C(F)CCCO 98.0, F-H in hydrogen fluoride (F) 136.3
  formed: C-F in OCCCF 113.8, C-H in O=CF 101.2

O=C(F)CCc1ccccc1 + methane (C) → CC(=O)F + ethylbenzene (CCc1ccccc1): ΔH 2.6 kcal/mol
  broken: C-C in O=C(F)CCc1ccccc1 97.3, C-H in methane (C) 104.7
  formed: C-C in CC(=O)F 97.6, C-H in ethylbenzene (CCc1ccccc1) 101.8

O=C(F)CF + hydrogen chloride (Cl) → FCCl + O=CF: ΔH 9.8 kcal/mol
  broken: C-C in O=C(F)CF 92.9, Cl-H in hydrogen chloride (Cl) 103.0
  formed: C-Cl in FCCl 84.9, C-H in O=CF 101.2

O=C(O)C(=O)CC1CO1 + hydrogen fluoride (F) → O=C(O)C(=O)F + methyloxirane (CC1CO1): ΔH 4.4 kcal/mol
  broken: C-C in O=C(O)C(=O)CC1CO1 84.5, F-H in hydrogen fluoride (F) 136.3
  formed: C-F in O=C(O)C(=O)F 116.7, C-H in methyloxirane (CC1CO1) 99.7

O=C(O)C(=O)CCCO + bromine (BrBr) → OCCCBr + O=C(O)C(=O)Br: ΔH -1.6 kcal/mol
  broken: C-C in O=C(O)C(=O)CCCO 90.1, Br-Br in bromine (BrBr) 46.0
  formed: C-Br in OCCCBr 72.1, C-Br in O=C(O)C(=O)Br 65.6

O=C(O)C(=O)CCO + hydrogen sulfide (S) → O=C(O)C(=O)CS + methanol (CO): ΔH 9.2 kcal/mol
  broken: C-C in O=C(O)C(=O)CCO 80.5, S-H in hydrogen sulfide (S) 90.9
  formed: C-S in O=C(O)C(=O)CS 66.2, C-H in methanol (CO) 96.0